A relaxed molecule: computed positions (Å); atoms in the order of the SMILES, hydrogens last

**CP(C)(=O)[C@@H]1CCC[C@H](Cl)C1**

27
CP(C)(=O)[C@@H]1CCC[C@H](Cl)C1
C -2.03 -0.97 -1.96
P -0.25 -0.87 -1.65
C 0.37 0.17 -2.98
O 0.41 -2.19 -1.54
C -0.09 0.14 -0.14
C 1.39 0.41 0.16
C 1.56 1.20 1.45
C 0.89 0.49 2.63
C -0.57 0.23 2.32
Cl -1.35 -0.62 3.69
C -0.75 -0.58 1.05
H -2.18 -1.43 -2.94
H -2.49 -1.60 -1.21
H -2.49 0.01 -1.96
H 0.16 -0.33 -3.93
H -0.09 1.15 -2.97
H 1.45 0.27 -2.88
H -0.60 1.09 -0.32
H 1.91 -0.55 0.24
H 1.85 0.95 -0.67
H 2.61 1.36 1.66
H 1.11 2.19 1.33
H 1.38 -0.47 2.80
H 0.98 1.07 3.54
H -1.10 1.18 2.23
H -1.81 -0.74 0.87
H -0.28 -1.56 1.18

C9 [C@H]: H25, Cl10, C11 anticlockwise seen from C8